Calculated bond dissociation enthalpy by substituent (isolated molecules, 298.15 K, ±2 kJ/mol)

| substituent | molecule | product | bond dissociation enthalpy (kJ/mol) |
| --- | --- | --- | --- |
| methylthio | CSNC(=S)NC(=O)O | CSNC(=S)[N]C(=O)O + [H] | 394.3 |
| H | NC(=S)NC(=O)O | NC(=S)[N]C(=O)O + [H] | 404.6 |
| ethyl | CCNC(=S)NC(=O)O | CCNC(=S)[N]C(=O)O + [H] | 406.6 |
| trimethylsilyl | C[Si](C)(C)NC(=S)NC(=O)O | C[Si](C)(C)NC(=S)[N]C(=O)O + [H] | 407.1 |
| methyl | CNC(=S)NC(=O)O | CNC(=S)[N]C(=O)O + [H] | 408.3 |
| methylsulfonyl | CS(=O)(=O)NC(=S)NC(=O)O | CS(=O)(=O)NC(=S)[N]C(=O)O + [H] | 411.7 |

| substituent | molecule | product | bond dissociation enthalpy (kJ/mol) |
| --- | --- | --- | --- |
| aminomethyl | CC(C)c1ccc(CN)o1 | CC(C)c1c[c]c(CN)o1 + [H] | 499.1 |
| cyclopropyl | CC(C)c1ccc(C2CC2)o1 | CC(C)c1c[c]c(C2CC2)o1 + [H] | 500.0 |
| H | CC(C)c1ccco1 | CC(C)c1c[c]co1 + [H] | 500.7 |
| vinyl | C=Cc1ccc(C(C)C)o1 | C=Cc1[c]cc(C(C)C)o1 + [H] | 500.9 |
| 2-hydroxyethyl | CC(C)c1ccc(CCO)o1 | CC(C)c1c[c]c(CCO)o1 + [H] | 501.1 |
| ethynyl | C#Cc1ccc(C(C)C)o1 | C#Cc1[c]cc(C(C)C)o1 + [H] | 501.8 |
| amino | CC(C)c1ccc(N)o1 | CC(C)c1c[c]c(N)o1 + [H] | 501.9 |
| bromo | CC(C)c1ccc(Br)o1 | CC(C)c1c[c]c(Br)o1 + [H] | 504.5 |
| methoxy | COc1ccc(C(C)C)o1 | COc1[c]cc(C(C)C)o1 + [H] | 504.7 |
| carbamoyl | CC(C)c1ccc(C(N)=O)o1 | CC(C)c1c[c]c(C(N)=O)o1 + [H] | 505.4 |
| chloro | CC(C)c1ccc(Cl)o1 | CC(C)c1c[c]c(Cl)o1 + [H] | 506.2 |
| fluoro | CC(C)c1ccc(F)o1 | CC(C)c1c[c]c(F)o1 + [H] | 509.2 |